Calculated positions (Å) and forces (eV/Å, ±0.009), distorted molecules. Atoms in the order of the SMILES, hydrogens last

CC(=O)Nc1cccnc1ON=O

Energy above the relaxed shape: 0.278 eV

atom	x (Å)	y (Å)	z (Å)	Fx (eV/Å)	Fy (eV/Å)	Fz (eV/Å)
C1	-0.799	-1.506	2.964	0.050	1.164	1.213
C2	-0.048	-1.433	1.692	-0.233	0.245	-0.633
O3	0.643	-2.347	1.322	0.797	-0.754	-0.343
N4	-0.262	-0.315	0.928	-0.312	1.120	0.182
C5	0.307	0.018	-0.306	-0.680	0.805	-0.998
C6	1.123	-0.789	-1.086	0.632	0.007	0.507
C7	1.584	-0.301	-2.302	-0.223	0.165	-0.560
C8	1.116	0.948	-2.741	2.429	-1.983	-1.536
N9	0.347	1.718	-2.047	-1.639	1.756	0.903
C10	-0.078	1.285	-0.898	0.636	-2.335	1.783
O11	-0.896	2.013	-0.097	-0.456	0.860	-0.553
N12	-1.990	2.627	-1.005	-0.627	0.885	0.873
O13	-2.591	3.421	-0.408	0.646	-0.859	-0.630
H14	-1.717	-2.031	2.812	-0.519	-0.569	-0.163
H15	-0.184	-2.044	3.699	-0.339	0.279	-0.237
H16	-1.096	-0.503	3.341	0.373	-0.603	-0.064
H17	-0.831	0.440	1.316	0.345	-0.599	-0.153
H18	1.484	-1.721	-0.684	-0.163	-0.137	-0.056
H19	2.273	-0.902	-2.917	-0.504	0.488	0.374
H20	1.490	1.324	-3.691	-0.213	0.063	0.092

Bond to hydrogen, length, relaxed length, force on H away from its neighbour:
C1–H14 1.068 1.090 0.749
C1–H15 1.099 1.085 -0.485
C1–H16 1.112 1.088 -0.665
N4–H17 1.022 1.005 -0.693
C6–H18 1.077 1.077 0.043
C7–H19 1.102 1.080 -0.790
C8–H20 1.088 1.080 -0.132

CS/C=C/C=C\C=C/CCl

Energy above the relaxed shape: 9.784 eV

atom	x (Å)	y (Å)	z (Å)	Fx (eV/Å)	Fy (eV/Å)	Fz (eV/Å)
C1	3.334	-3.700	-0.403	-0.294	-0.560	-2.544
S2	2.645	-2.796	0.814	-2.424	5.300	1.277
C3	1.835	-1.375	-0.172	10.867	-9.646	-5.250
C4	0.885	-0.755	0.171	-11.572	7.932	5.408
C5	0.365	0.322	-0.724	-5.256	1.078	5.345
C6	-0.809	1.194	-0.324	6.583	-0.916	-6.938
C7	-1.599	1.373	0.742	25.582	-25.136	-5.233
C8	-2.369	1.973	1.151	-24.916	22.452	9.397
C9	-2.856	3.133	0.294	-3.841	1.166	0.714
Cl10	-4.664	2.673	-0.505	1.958	0.303	0.844
H11	3.752	-4.343	0.326	1.935	-1.610	-0.855
H12	3.710	-3.280	-1.349	1.762	0.504	1.222
H13	2.555	-4.168	-0.910	-1.654	-1.869	-0.328
H14	2.122	-1.424	-1.341	-0.013	0.339	2.787
H15	0.357	-0.855	1.234	1.350	0.221	-2.322
H16	0.860	0.304	-1.629	0.496	0.930	-2.028
H17	-0.912	2.047	-1.007	0.127	-0.602	-0.576
H18	-1.176	0.393	1.633	-1.200	2.318	-2.111
H19	-2.846	2.004	2.038	-1.217	-0.543	2.864
H20	-2.286	3.272	-0.554	0.964	0.286	-1.741
H21	-3.164	4.168	0.690	0.765	-1.946	0.066

Bond to hydrogen, length, relaxed length, force on H away from its neighbour:
C1–H11 1.058 1.086 1.154
C1–H12 1.101 1.088 -0.256
C1–H13 1.041 1.086 2.239
C3–H14 1.205 1.086 -2.721
C4–H15 1.191 1.082 -2.689
C5–H16 1.032 1.085 2.001
C6–H17 1.098 1.081 -0.121
C7–H18 1.390 1.082 -3.352
C8–H19 1.008 1.082 3.081
C9–H20 1.031 1.083 2.003
C9–H21 1.150 1.085 -1.933